## Reaction thermochemistry (calculated, gas phase, 298.15 K, ±0.6 to 1.2 kcal/mol)

| reaction | type | heat of reaction (kcal/mol) | ΔG (kcal/mol) |
| --- | --- | --- | --- |
| CSCCC12NCCCC1(OCC1CCCC1)NCN2CO + chlorine (ClCl) = CSCCC12NCCCC1(OCC1(Cl)CCCC1)NCN2CO + hydrogen chloride (Cl) | chlorination of a saturated carbon | -29.5 | -28.8 |
| CSCCC12NCCCC1(OCC1CCCC1)NCN2CO + methane (C) = methylcyclopentane (CC1CCCC1) + COC12CCCNC1(CCSC)N(CO)CN2 | exchange of groups with methane | 6.9 | 3.1 |
| CSCCC12NCCCC1(OCC1CCCC1)NCN2CO + methane (C) = CCC12NCCCC1(OCC1CCCC1)NCN2CO + dimethyl sulfide (CSC) | exchange of groups with methane | 2.4 | 0.1 |
| CSCCC12NCCCC1(OCC1CCCC1)NCN2CO + chlorine (ClCl) = CSCCC12NC(Cl)CCC1(OCC1CCCC1)NCN2CO + hydrogen chloride (Cl) | chlorination of a saturated carbon | -30.3 | -29.6 |
| CSCCC12NCCCC1(OCC1CCCC1)NCN2CO = CSCCC12NCCCC1(OCC1CCCC1)NCN2C=O + hydrogen ([H][H]) | loss of hydrogen from the alcohol | 1.7 | -7.6 |
| CSCCC12NCCCC1(OCC1CCCC1)NCN2CO + hydrogen peroxide (OO) = CS(=O)CCC12NCCCC1(OCC1CCCC1)NCN2CO + water (O) | oxidation of the sulfur atom with hydrogen peroxide | -51.7 | -48.9 |
| CSCOC(=O)C1CC1 + hydrogen ([H][H]) = CCCC(=O)OCSC | opening of the three-membered ring with hydrogen | -34.9 | -26.8 |
| CSCOC(=O)C1CC1 + methane (C) = methylcyclopropane (CC1CC1) + CSCOC=O | exchange of groups with methane | 12.2 | 10.1 |
| CSCOC(=O)C1CC1 + hydrogen ([H][H]) = CSCOC(=O)C(C)C | opening of the three-membered ring with hydrogen | -36.0 | -28.0 |
| CSCOC(=O)C1CC1 + chlorine (ClCl) = O=C(OCSCCl)C1CC1 + hydrogen chloride (Cl) | chlorination of a saturated carbon | -27.1 | -26.0 |
| CSCOC(=O)C1CC1 + chlorine (ClCl) = CSCOC(=O)C1CC1Cl + hydrogen chloride (Cl) | chlorination of a saturated carbon | -27.1 | -26.5 |
| CSCOC(=O)C1CC1 + water (O) = CSCO + carboxycyclopropane (O=C(O)C1CC1) | hydrolysis of the C(=O)-O bond | 1.4 | 0.0 |
| CSCOC(=O)C1CC1 + hydrogen peroxide (OO) = CS(=O)COC(=O)C1CC1 + water (O) | oxidation of the sulfur atom with hydrogen peroxide | -49.7 | -48.0 |
| CSCOc1nnno1 + chlorine (ClCl) = CSC(Cl)Oc1nnno1 + hydrogen chloride (Cl) | chlorination of a saturated carbon | -25.5 | -24.9 |
| CSCOc1nnno1 + chlorine (ClCl) = ClCSCOc1nnno1 + hydrogen chloride (Cl) | chlorination of a saturated carbon | -26.6 | -25.6 |
| CSCOc1nnno1 + hydrogen peroxide (OO) = CS(=O)COc1nnno1 + water (O) | oxidation of the sulfur atom with hydrogen peroxide | -46.6 | -44.8 |